Distorted molecules: calculated positions (Å) and forces (eV/Å, ±0.009); atoms in the order of the SMILES, hydrogens last

[N-]=[N+]=N/C=C\C(N)=O

Energy above the relaxed shape: 2.631 eV

atom x y z Fx Fy Fz
N1 1.668 1.461 -3.027 -0.112 -0.054 0.119
N2 1.134 1.031 -2.128 -0.163 -0.712 1.341
N3 0.427 0.606 -1.202 -3.312 2.344 -3.589
C4 0.805 -0.023 -0.130 12.911 2.130 -6.657
C5 0.526 -0.561 0.914 -5.427 -3.490 7.564
C6 -0.915 -0.589 1.271 -0.260 -0.616 1.164
N7 -1.795 -0.011 0.418 -0.069 0.012 -0.002
O8 -1.265 -1.125 2.310 -0.272 0.007 0.053
H9 2.203 -0.107 -0.275 -3.391 0.140 0.472
H10 1.154 -1.036 1.651 0.237 0.177 -0.379
H11 -2.766 -0.044 0.669 0.029 0.014 -0.032
H12 -1.501 0.419 -0.438 -0.169 0.050 -0.054

CC(=O)C[C@H]1C(=O)NC(=O)[C@H]1CF

Energy above the relaxed shape: 0.358 eV

atom x y z Fx Fy Fz
C1 1.676 -0.848 -2.778 1.604 -0.901 -0.213
C2 0.787 -0.095 -1.903 -1.454 1.026 0.624
O3 0.522 1.081 -2.132 0.168 -0.862 0.503
C4 0.118 -0.873 -0.749 1.893 0.610 0.207
C5 -0.923 -0.025 -0.043 0.412 -1.819 1.412
C6 -1.707 -0.928 0.965 -0.154 0.098 -1.814
O7 -2.127 -2.032 0.753 0.034 -0.445 0.041
N8 -1.962 -0.197 2.082 -0.830 -0.486 1.571
C9 -1.317 0.981 2.148 0.551 2.748 0.159
O10 -1.392 1.833 3.033 0.127 -1.572 -1.195
C11 -0.478 1.112 0.838 0.341 0.956 1.210
C12 0.976 1.154 1.288 0.563 -0.998 -1.729
F13 1.282 -0.050 1.950 -0.098 0.422 -0.006
H14 1.130 -1.586 -3.338 -0.438 -0.239 -0.315
H15 2.203 -0.195 -3.456 -0.004 0.221 -0.221
H16 2.427 -1.436 -2.228 -0.264 0.245 0.074
H17 0.963 -1.181 -0.040 -1.199 0.284 -0.875
H18 -0.296 -1.787 -1.170 -0.190 -0.057 0.150
H19 -1.614 0.330 -0.767 -0.773 0.292 -0.593
H20 -2.548 -0.534 2.848 0.355 0.073 -0.455
H21 -0.690 2.081 0.386 -0.020 -0.001 0.093
H22 1.156 1.971 1.957 0.047 0.327 0.361
H23 1.660 1.207 0.391 -0.670 0.081 1.010

CC(C)c1ccc(P(C)C)s1

Energy above the relaxed shape: 11.899 eV

atom x y z Fx Fy Fz
C1 1.341 1.718 -2.124 -7.934 1.146 -23.818
C2 0.035 1.728 -1.781 -6.975 9.454 -1.333
C3 0.024 3.123 -0.920 -5.129 -7.199 5.197
C4 -0.532 0.802 -0.980 0.314 -4.110 1.870
C5 -1.382 -0.098 -1.370 -9.470 -5.209 -2.849
C6 -1.739 -1.287 -0.531 2.668 -0.373 1.302
C7 -0.667 -1.208 0.514 -7.412 -7.707 -1.059
P8 -0.549 -2.609 1.719 -0.234 2.284 0.955
C9 1.190 -3.051 1.658 2.652 2.383 -1.753
C10 -0.293 -1.579 3.256 -3.235 2.596 2.537
S11 0.266 -0.088 0.155 8.446 6.324 2.932
H12 1.559 2.758 -3.024 -0.436 -2.269 3.242
H13 1.851 1.743 -1.488 14.197 0.198 15.993
H14 1.450 1.069 -3.019 1.039 -0.882 1.337
H15 -0.866 1.997 -2.611 2.869 -0.979 1.480
H16 -0.053 3.948 -1.356 1.572 6.852 -4.306
H17 0.614 2.897 -0.024 0.108 1.009 -0.342
H18 -1.178 3.377 -0.494 2.757 -1.580 -0.369
H19 -2.171 -0.037 -2.206 1.678 0.677 0.738
H20 -2.379 -2.360 -0.640 1.540 3.712 0.007
H21 1.948 -2.049 1.678 -2.118 -2.496 -0.104
H22 1.469 -3.591 2.584 -0.091 -0.429 -1.093
H23 1.295 -3.478 0.588 0.554 -0.139 2.088
H24 0.478 -0.660 3.203 -1.418 -2.557 0.234
H25 -0.278 -2.300 4.136 1.020 0.970 -0.956
H26 -1.417 -0.959 3.721 3.039 -1.673 -1.932

CS(=O)(=O)CO[SiH2]C(F)F

Energy above the relaxed shape: 0.871 eV

atom x y z Fx Fy Fz
C1 1.543 -0.710 -1.566 -6.006 1.759 0.184
S2 1.588 0.546 -0.295 2.552 -2.401 1.245
O3 1.362 -0.132 1.007 -0.224 1.461 -2.227
O4 2.833 1.270 -0.467 -1.251 0.092 0.115
C5 0.199 1.578 -0.630 -1.614 -0.120 2.341
O6 -0.990 0.797 -0.427 1.054 0.897 -0.870
Si7 -1.669 0.350 0.995 -1.090 1.961 0.278
C8 -1.316 -1.411 1.288 0.817 -3.242 2.496
F9 -1.259 -2.076 0.111 0.239 -0.091 -0.534
F10 -2.312 -2.106 2.034 0.414 1.175 -0.632
H11 0.457 -1.169 -1.517 2.019 0.797 0.134
H12 1.576 -0.274 -2.534 0.540 0.558 -0.706
H13 2.183 -1.460 -1.421 2.828 -2.527 0.828
H14 0.197 2.047 -1.593 0.137 -0.046 -0.555
H15 0.291 2.345 0.182 -0.004 -0.354 -0.731
H16 -3.147 0.482 0.820 0.424 -0.046 -0.006
H17 -1.207 1.229 2.113 -0.031 -0.329 -0.303
H18 -0.391 -1.643 1.901 -0.804 0.459 -1.058